# Electron affinities of radicals (computed, isolated molecules, 298.15 K, ±0.6 kcal/mol)

| radical | anion | electron affinity (kcal/mol) |
| --- | --- | --- |
| COC(=O)[CH]NC(=O)c1cccc(C=O)c1 | COC(=O)[CH-]NC(=O)c1cccc(C=O)c1 | 46.6 |
| COC(=O)C[N]C(=O)c1cccc(C=O)c1 | COC(=O)C[N-]C(=O)c1cccc(C=O)c1 | 80.1 |
| [C-]#[N+]C[CH]C(=O)O | [C-]#[N+]C[CH-]C(=O)O | 56.0 |
| [C-]#[N+]CCC([O])=O | [C-]#[N+]CCC(=O)[O-] | 91.9 |
| [NH]C=CCO | [NH-]C=CCO | 36.8 |
| NC=CC[O] | NC=CC[O-] | 47.5 |
| COCNC(=O)[C](CS(C)(=O)=O)C(=O)O | COCNC(=O)[C-](CS(C)(=O)=O)C(=O)O | 81.5 |
| COCNC(=O)C([CH]S(C)(=O)=O)C(=O)O | COCNC(=O)C([CH-]S(C)(=O)=O)C(=O)O | 68.6 |
| [CH2]S(=O)(=O)CC(C(=O)O)C(=O)NCOC | [CH2-]S(=O)(=O)CC(C(=O)O)C(=O)NCOC | 69.7 |
| COCNC(=O)C(CS(C)(=O)=O)C([O])=O | COCNC(=O)C(CS(C)(=O)=O)C(=O)[O-] | 104.3 |
| CCc1cc(C(C)C)nc(C[O])n1 | CCc1cc(C(C)C)nc(C[O-])n1 | 46.4 |
| [CH2]C(=O)NCC(=O)C=CCCc1ccccc1 | [CH2-]C(=O)NCC(=O)C=CCCc1ccccc1 | 40.3 |
| CC(=O)[N]CC(=O)C=CCCc1ccccc1 | CC(=O)[N-]CC(=O)C=CCCc1ccccc1 | 70.6 |
| CC(=O)N[CH]C(=O)C=CCCc1ccccc1 | CC(=O)N[CH-]C(=O)C=CCCc1ccccc1 | 47.2 |
| [CH2]C(=O)OCS(=O)(=O)NCC(C)(C)C | [CH2-]C(=O)OCS(=O)(=O)NCC(C)(C)C | 63.3 |
| CC(=O)O[CH]S(=O)(=O)NCC(C)(C)C | CC(=O)O[CH-]S(=O)(=O)NCC(C)(C)C | 50.3 |
| CC(=O)OCS(=O)(=O)[N]CC(C)(C)C | CC(=O)OCS(=O)(=O)[N-]CC(C)(C)C | 74.0 |